# Calculated geometry and vibrations (isolated molecules, Å, at the energy minimum)

## CN(C)[C@@H]1[C@@H](N)[C@@H](/C=N/O)O[C@@H]2[C@@H]1[C@H](OC(F)(F)F)CC[C@@H]2O, C13H22F3N3O4

45
C13H22F3N3O4
H 0.12 1.96 3.02
H 1.83 2.37 3.14
H 2.04 2.40 0.68
C -2.43 0.02 -2.25
H -3.71 0.57 -0.03
O 0.20 2.16 -1.14
H 1.72 -3.05 -1.45
H -0.96 1.89 0.55
H 2.84 -0.62 1.55
C -2.90 -0.16 0.09
C 1.79 -2.50 -0.52
N -1.89 0.11 -0.91
H -2.50 -0.04 1.09
C 0.61 -2.47 0.41
F -0.02 4.38 -0.95
O 3.85 -2.11 -1.18
N 2.88 -1.93 -0.19
H -3.34 -1.16 0.01
F -0.37 3.38 -2.82
H -0.59 -2.82 -2.13
C 0.44 -0.36 1.59
O 2.75 0.27 1.93
H 4.60 -1.61 -0.84
C 1.05 2.47 1.13
H -1.67 0.32 -2.97
H -1.26 -3.83 -1.03
H 0.45 -3.50 0.74
H -0.54 -0.30 2.09
H 1.42 -0.06 3.46
H -2.79 -0.99 -2.51
C 0.37 0.23 0.19
H -0.14 -0.57 -1.72
H -1.43 -2.06 0.56
C 0.07 1.72 0.24
F -1.78 3.20 -1.21
C 1.09 1.85 2.53
H 0.77 3.52 1.19
H -3.26 0.72 -2.34
H 1.37 0.14 -0.23
C -0.61 -0.56 -0.73
C 1.45 0.38 2.46
C -0.70 -2.01 -0.25
C -0.48 3.25 -1.51
O 0.87 -1.73 1.58
N -1.19 -2.86 -1.32

Frequencies (harmonic, cm-1): 29, 37, 45, 64, 69, 82, 101, 115, 140, 155, 166, 181, 214, 228, 237, 246, 262, 265, 286, 292, 296, 304, 339, 356, 375, 390, 400, 408, 432, 443, 456, 477, 486, 506, 546, 576, 589, 625, 635, 641, 676, 690, 751, 776, 805, 828, 862, 882, 892, 912, 924, 942, 956, 984, 1012, 1013, 1033, 1064, 1074, 1076, 1082, 1107, 1110, 1119, 1128, 1149, 1155, 1176, 1178, 1185, 1186, 1197, 1223, 1235, 1254, 1263, 1277, 1286, 1292, 1305, 1309, 1325, 1336, 1340, 1346, 1351, 1356, 1386, 1389, 1391, 1399, 1410, 1423, 1431, 1434, 1444, 1448, 1455, 1475, 1485, 1490, 1500, 1504, 1518, 1532, 1657, 1704, 2955, 2985, 2992, 3006, 3011, 3037, 3038, 3061, 3064, 3071, 3071, 3074, 3089, 3101, 3108, 3112, 3118, 3128, 3499, 3591, 3708, 3835
Zero-point energy: 233.1 kcal/mol
Entropy at 298.15 K (vibrations below 60 cm^-1 counted as 60): 648.1 J/(mol K)
Rotational constants (GHz): 0.337, 0.213, 0.175

## CN(C)[C@@H]1[C@@H](N)[C@H](/C=N\O)O[C@@H]2[C@@H]1[C@@H](OC(F)(F)F)CC[C@H]2O, C13H22F3N3O4

45
C13H22F3N3O4
C 0.18 -1.75 -2.95
F 3.48 -1.48 -2.13
H -1.52 1.48 2.80
H -0.92 0.86 -1.71
H 1.81 -0.47 -3.57
H 0.86 4.26 0.75
H -1.36 1.69 0.26
H 0.25 0.31 -3.63
N -0.65 0.96 2.78
H -3.23 -1.43 4.59
C 1.82 1.89 1.19
H -2.68 -0.10 1.63
H 2.61 2.60 0.91
H -0.77 3.78 0.28
C 0.09 3.50 0.89
N 0.62 2.22 0.44
H 1.66 1.94 2.27
C -1.80 -0.67 1.30
C 3.22 -0.63 -1.14
C -0.83 -1.05 -0.81
O -1.60 -3.00 -2.00
H -0.11 -1.69 -0.28
H -1.85 -1.06 -2.67
C -1.11 -1.69 -2.15
C 0.86 -0.38 -3.05
H 2.17 0.89 0.94
H 1.52 1.25 -1.76
H -0.20 3.49 1.94
H -1.19 -2.78 1.64
H -2.35 -2.95 -1.41
C -0.55 0.22 1.53
H 0.34 -0.41 1.60
C -0.28 0.35 -0.98
N -2.19 -2.19 3.25
O 1.92 -0.56 -0.84
C 1.07 0.26 -1.68
H -0.71 0.31 3.56
O -2.04 -1.00 -0.06
F 3.87 -1.06 -0.07
C -1.71 -1.94 2.09
O -2.86 -1.07 3.79
F 3.74 0.55 -1.50
H 0.85 -2.46 -2.46
C -0.40 1.17 0.34
H -0.03 -2.14 -3.94

Frequencies (harmonic, cm-1): 16, 27, 43, 56, 71, 85, 94, 107, 139, 161, 173, 191, 208, 218, 226, 235, 242, 253, 260, 283, 312, 327, 353, 368, 392, 408, 416, 424, 429, 440, 471, 473, 479, 500, 523, 555, 577, 615, 625, 632, 679, 708, 722, 740, 820, 862, 870, 885, 899, 906, 913, 924, 945, 990, 1020, 1037, 1064, 1067, 1073, 1079, 1100, 1110, 1114, 1119, 1126, 1137, 1148, 1157, 1179, 1186, 1191, 1200, 1219, 1227, 1245, 1253, 1267, 1280, 1291, 1292, 1323, 1326, 1336, 1344, 1350, 1361, 1365, 1375, 1379, 1396, 1399, 1405, 1413, 1424, 1430, 1436, 1442, 1448, 1472, 1491, 1498, 1506, 1507, 1521, 1534, 1662, 1709, 2980, 2983, 3010, 3013, 3023, 3034, 3049, 3053, 3060, 3070, 3082, 3088, 3110, 3110, 3114, 3120, 3168, 3172, 3484, 3566, 3813, 3840
Zero-point energy: 233.4 kcal/mol
Entropy at 298.15 K (vibrations below 60 cm^-1 counted as 60): 650.2 J/(mol K)
Rotational constants (GHz): 0.331, 0.203, 0.162

## CN(C)[C@@H]1[C@@H](C(F)F)[C@@H](C[C@@H]2CNCS[C@H]2S(N)(=O)=O)CC[C@@H]1N, C14H28F2N4O2S2

52
C14H28F2N4O2S2
C -0.84 -1.67 2.35
N 1.64 3.99 1.56
H 2.46 -1.56 1.98
H -1.55 -2.49 2.26
H -1.89 2.03 0.54
C 2.42 -1.81 -0.73
H 0.62 1.69 0.63
C -1.29 0.51 -0.85
H 1.96 -1.58 -1.70
H 3.47 -2.04 -0.92
N 1.54 -1.15 2.13
S 1.23 2.71 -1.39
C 0.06 3.65 -2.48
C -0.63 -0.47 0.11
H -0.05 -1.87 -1.43
C 0.47 -2.72 0.49
H 0.59 3.73 -3.42
H 2.37 -0.92 -0.11
H -2.93 2.46 -1.66
H -0.82 -1.39 3.41
H 1.70 4.12 2.56
C -1.29 1.97 -0.37
N 1.81 -2.95 -0.05
H 0.40 -0.15 0.24
C 0.13 2.43 0.01
H -1.01 0.46 2.00
F -1.57 -3.90 -1.07
H 0.04 -3.72 0.59
C 0.53 -2.20 1.95
H -0.07 4.63 -2.04
N -1.21 3.03 -2.67
H 1.52 -0.85 3.10
H -2.41 -2.71 0.28
C 1.84 -4.09 -0.95
H -0.78 0.44 -1.82
H -2.37 -0.46 1.40
C -1.80 -2.63 -0.61
H 1.23 -3.94 -1.85
S 0.07 3.85 1.10
C -1.95 2.87 -1.42
H 1.47 -4.98 -0.44
H -2.33 0.23 -1.02
H 2.14 4.68 1.03
C -1.28 -0.47 1.50
H 0.76 -3.07 2.57
H -2.11 3.87 -1.01
O -0.66 3.47 2.27
O -0.33 5.01 0.35
F -2.55 -2.02 -1.57
C -0.48 -1.90 -0.43
H 2.87 -4.28 -1.26
H -1.12 2.15 -3.15

Frequencies (harmonic, cm-1): 20, 27, 40, 49, 56, 71, 91, 107, 121, 137, 144, 155, 167, 189, 200, 202, 226, 245, 258, 259, 268, 282, 294, 315, 331, 340, 360, 364, 370, 389, 397, 413, 424, 446, 461, 482, 506, 513, 539, 551, 570, 611, 625, 636, 662, 671, 731, 771, 798, 805, 813, 836, 859, 867, 879, 900, 915, 926, 946, 986, 988, 1005, 1025, 1039, 1056, 1061, 1071, 1081, 1088, 1090, 1117, 1117, 1123, 1131, 1138, 1140, 1150, 1168, 1174, 1185, 1192, 1212, 1223, 1239, 1253, 1255, 1261, 1286, 1294, 1307, 1310, 1315, 1328, 1344, 1353, 1364, 1368, 1376, 1386, 1388, 1394, 1395, 1401, 1404, 1416, 1426, 1430, 1447, 1463, 1475, 1477, 1487, 1495, 1496, 1496, 1508, 1510, 1513, 1517, 1527, 1583, 1646, 2955, 2959, 2984, 3019, 3030, 3037, 3044, 3049, 3058, 3063, 3064, 3076, 3078, 3079, 3081, 3085, 3089, 3100, 3103, 3109, 3125, 3147, 3154, 3485, 3535, 3540, 3568, 3657
Zero-point energy: 279.3 kcal/mol
Entropy at 298.15 K (vibrations below 60 cm^-1 counted as 60): 698.1 J/(mol K)
Rotational constants (GHz): 0.326, 0.132, 0.122